Calculated positions (Å) and forces (eV/Å, ±0.009), distorted molecules. Atoms in the order of the SMILES, hydrogens last

# CC#CC[C@@H](C=O)c1ccncc1

Energy above the relaxed shape: 2.122 eV

24
positions, forces
C -1.747 -3.513 -0.404 3.955 1.024 -4.094
C -1.678 -2.096 -0.472 -0.501 6.690 -0.882
C -1.703 -0.839 -0.611 0.126 -4.769 0.202
C -1.697 0.612 -0.753 4.894 -1.029 5.740
C -0.234 1.208 -1.000 0.112 -5.468 -0.940
C -0.231 2.611 -1.216 0.745 3.615 0.017
O -1.175 3.377 -1.074 0.621 -0.948 -0.227
C 0.801 0.738 0.094 -1.519 0.742 -2.256
C 0.622 1.359 1.274 5.115 -1.661 4.102
C 1.641 1.039 2.335 -2.217 -1.442 -3.866
N 2.553 0.069 2.160 -0.574 1.928 2.382
C 2.617 -0.512 1.012 -1.094 0.246 -3.731
C 1.825 -0.202 -0.124 -1.165 0.536 1.171
H -1.896 -3.927 -1.406 -0.240 -0.079 0.260
H -0.773 -3.812 -0.095 0.768 -0.752 0.343
H -2.396 -3.812 0.242 -4.115 -2.028 3.770
H -2.334 0.971 -1.379 -3.813 1.995 -4.282
H -2.009 1.038 0.244 0.208 -0.322 -0.809
H 0.180 0.661 -1.934 -0.712 1.127 0.913
H 0.796 3.040 -1.457 -0.848 -0.294 0.027
H -0.031 2.098 1.550 -1.897 1.598 0.035
H 1.512 1.422 3.287 0.103 0.907 1.663
H 3.377 -1.192 0.847 1.441 -1.525 0.062
H 1.811 -0.697 -1.093 0.609 -0.090 0.399

# O=C(O)/C=[O+]\[O-]

Energy above the relaxed shape: 0.907 eV

8
positions, forces
O -0.894 0.354 1.903 -1.460 0.208 1.910
C -0.629 0.064 0.803 -1.878 -2.915 -4.384
O -1.407 -0.675 -0.231 -0.388 2.199 5.769
C 0.658 0.404 0.289 2.796 0.928 -1.248
O 1.121 0.243 -0.880 -0.873 -1.620 -1.689
O 0.424 -0.531 -1.860 1.046 1.232 0.919
H -0.824 -0.731 -0.968 1.478 -0.192 -2.039
H 1.474 0.889 0.817 -0.722 0.160 0.763

# COC(=O)/C=C/C=C/F

Energy above the relaxed shape: 0.393 eV

16
positions, forces
C -3.365 -0.833 0.650 -0.007 -0.019 0.002
O -1.974 -1.136 0.507 0.002 -0.016 0.010
C -1.209 -0.079 0.186 -0.030 0.045 -0.014
O -1.646 1.035 0.025 0.008 -0.002 0.005
C 0.206 -0.473 0.064 0.105 -0.029 -0.007
C 1.133 0.443 -0.251 -0.053 0.159 -0.023
C 2.540 0.150 -0.393 -1.647 -3.374 0.903
C 3.434 1.005 -0.692 0.003 6.994 -1.385
F 4.712 0.854 -0.846 1.411 -1.033 0.003
H -3.513 -0.098 1.437 0.000 0.005 0.002
H -3.764 -0.440 -0.282 0.001 0.000 0.000
H -3.843 -1.772 0.906 0.008 0.012 -0.006
H 0.454 -1.511 0.236 -0.004 0.014 -0.003
H 0.802 1.463 -0.407 0.019 0.010 -0.005
H 2.896 -0.860 -0.244 -0.251 -0.275 0.092
H 3.163 2.148 -0.879 0.432 -2.491 0.429

# C/N=C(/CCO)c1ccc(C#N)cc1

Energy above the relaxed shape: 0.308 eV

26
positions, forces
C -0.225 2.489 0.830 0.904 -0.211 -0.278
N 0.809 1.857 0.021 0.279 -1.076 -0.750
C 0.756 0.602 -0.317 0.471 1.886 0.693
C 1.866 0.039 -1.212 -0.673 -0.406 1.626
C 2.949 1.036 -1.509 1.055 -1.062 -1.887
O 2.491 2.128 -2.270 0.574 -0.495 -0.614
C -0.293 -0.325 0.166 -0.161 -0.441 -1.317
C -0.460 -0.641 1.505 0.638 0.853 0.137
C -1.445 -1.516 1.902 -0.302 -0.619 -0.094
C -2.257 -2.144 0.929 0.893 0.687 0.706
C -3.264 -3.053 1.380 1.142 0.822 -0.889
N -4.029 -3.846 1.688 -1.206 -1.049 0.565
C -2.034 -1.859 -0.431 -1.971 -0.970 0.485
C -1.103 -0.946 -0.812 0.877 0.602 0.055
H -1.080 1.874 0.936 -0.958 -0.589 0.349
H 0.204 2.722 1.802 -0.105 0.128 0.030
H -0.526 3.399 0.335 0.071 0.356 -0.030
H 1.407 -0.309 -2.120 -0.151 -0.278 -0.519
H 2.250 -0.855 -0.656 -0.048 0.587 -0.603
H 3.728 0.521 -2.158 -0.828 0.611 0.870
H 3.420 1.361 -0.613 0.417 0.290 0.832
H 1.921 2.584 -1.676 -0.836 0.726 0.689
H 0.182 -0.139 2.242 -0.344 -0.374 -0.303
H -1.518 -1.733 2.961 -0.366 -0.135 -0.190
H -2.727 -2.318 -1.143 0.469 0.141 0.112
H -1.007 -0.704 -1.870 0.154 0.018 0.324